Calculated positions (Å), relaxed positions (Å), forces (kcal/mol/Å, ±0.2) and work on the way back, half of force times distance (kcal/mol), a distorted molecule. Atoms in the order of the SMILES, hydrogens last

# CC(=O)NCC(=O)[C@H](O)[Si](C)(C)C

atom  x (Å)   y (Å)   z (Å)   x0 (Å)  y0 (Å)  z0 (Å)  Fx (kcal/mol/Å)  Fy (kcal/mol/Å)  Fz (kcal/mol/Å)  work (kcal/mol)
C1    4.087   -1.182  0.392   4.106   -1.312  0.454   39.2             -220.4           206.1            21.1
C2    2.840   -0.776  0.829   2.842   -0.573  0.808   8.1              325.0            -59.1            33.6
O3    2.664   0.663   0.622   2.717   0.627   0.631   21.2             -129.3           17.4             3.0
N4    1.833   -1.293  1.296   1.872   -1.332  1.398   -6.1             -206.7           60.7             7.0
C5    0.619   -0.727  1.664   0.566   -0.782  1.638   -42.6            -50.4            10.7             2.4
C6    -0.367  -1.279  0.706   -0.463  -1.326  0.668   -75.5            -55.2            -86.3            6.6
O7    -0.243  -2.359  0.012   -0.272  -2.377  0.081   6.9              82.0             63.3             1.3
C8    -1.741  -0.536  0.493   -1.722  -0.564  0.465   92.3             -2.6             -41.6            1.5
O9    -2.649  -1.357  -0.064  -2.695  -1.377  -0.174  -15.2            -115.2           -76.2            5.7
Si10  -1.541  1.079   -0.658  -1.480  0.975   -0.671  40.6             -76.3            -46.5            5.5
C11   -0.678  0.350   -2.349  -0.708  0.358   -2.249  9.3              -24.1            86.9             4.1
C12   -0.530  2.346   0.061   -0.413  2.273   0.140   119.4            5.9              48.7             8.7
C13   -3.171  1.704   -1.000  -3.199  1.629   -0.953  -72.6            -146.0           177.0            10.7
H14   4.414   -0.804  -0.384  4.506   -0.898  -0.466  64.4             87.4             -170.1           5.8
H15   4.948   -1.160  1.248   4.833   -1.148  1.247   -50.3            13.0             -40.8            3.0
H16   4.050   -2.387  0.321   3.948   -2.383  0.343   4.8              51.5             -10.7            -0.3
H17   1.996   -2.405  1.332   1.922   -2.328  1.269   -33.6            70.7             4.7              3.8
H18   0.652   0.325   1.591   0.636   0.300   1.573   4.7              26.3             8.1              -0.4
H19   0.210   -1.183  2.629   0.220   -1.032  2.645   21.3             25.0             -16.7            1.9
H20   -2.138  -0.280  1.389   -2.096  -0.229  1.441   -19.1            27.7             75.0             2.3
H21   -2.202  -2.278  -0.523  -2.223  -2.185  -0.420  -24.4            93.5             47.9             7.1
H22   -0.565  1.212   -2.907  -0.638  1.164   -2.981  6.9              36.2             -38.3            0.3
H23   0.355   -0.070  -2.093  0.301   -0.018  -2.073  -32.5            12.9             -7.8             1.1
H24   -1.283  -0.409  -2.818  -1.302  -0.446  -2.683  -3.5             -1.7             -5.4             -0.3
H25   -0.822  2.560   1.104   -0.749  2.495   1.155   0.9              1.1              -7.4             -0.2
H26   0.729   2.074   0.151   0.639   1.988   0.178   -79.7            0.1              -1.8             3.6
H27   -0.349  3.283   -0.421  -0.486  3.200   -0.432  -16.8            16.0             -14.4            0.6
H28   -3.218  2.447   -1.557  -3.186  2.446   -1.676  -13.3            148.3            -126.3           7.2
H29   -3.857  0.843   -1.233  -3.849  0.842   -1.332  14.3             22.4             -8.7             0.5
H30   -3.679  2.076   0.042   -3.631  2.011   -0.027  30.9             -16.6            -48.4            3.0

Sum of the work: 150.0 kcal/mol. Energy above the relaxed shape: 157.3 kcal/mol